Bond lengths and angles of N[C@H]1CC[C@H]2CSCN[C@]21N(CCO)Cc1ccccc1 (calculated, isolated molecules, atoms numbered as in the SMILES, hydrogens last)

bond,length (Å)
N1-C2,1.458
C2-C3,1.523
C3-C4,1.523
C4-C5,1.535
C5-C6,1.524
C6-S7,1.803
S7-C8,1.858
C8-N9,1.427
N9-C10,1.448
C10-N11,1.473
N11-C12,1.460
C12-C13,1.520
C13-O14,1.419
N11-C15,1.459
C15-C16,1.515
C16:C17,1.396
C17:C18,1.390
C18:C19,1.391
C19:C20,1.390
C20:C21,1.392
C10-C2,1.568
C21:C16,1.394
C10-C5,1.574
N1-H22,1.012
N1-H23,1.012
C2-H24,1.099
C3-H25,1.092
C3-H26,1.090
C4-H27,1.092
C4-H28,1.090
C5-H29,1.089
C6-H30,1.091
C6-H31,1.089
C8-H32,1.086
C8-H33,1.088
N9-H34,1.008
C12-H35,1.102
C12-H36,1.089
C13-H37,1.090
C13-H38,1.093
O14-H39,0.961
C15-H40,1.090
C15-H41,1.095
C17-H42,1.083
C18-H43,1.081
C19-H44,1.081
C20-H45,1.081
C21-H46,1.082

angle,value (degrees)
N1-C2-C3,110.9
N1-C2-C10,113.2
C3-C2-C10,105.7
C2-C3-C4,103.6
C3-C4-C5,104.0
C4-C5-C6,110.2
C4-C5-C10,105.9
C6-C5-C10,111.2
C5-C6-S7,112.1
C6-S7-C8,96.4
S7-C8-N9,114.8
C8-N9-C10,117.3
N9-C10-N11,106.4
N9-C10-C2,108.6